Electron affinities of radicals, computed (isolated molecules, 298.15 K, ±2 kJ/mol):

| radical | anion | electron affinity (kJ/mol) |
| --- | --- | --- |
| [NH]C=O | [NH-]C=O | 277.4 |
| [NH]Cc1ccc(C=O)o1 | [NH-]Cc1ccc(C=O)o1 | 140.6 |
| O=S(=O)([CH]C1CC1)NCF | O=S(=O)([CH-]C1CC1)NCF | 197.3 |
| O=S(=O)(CC1CC1)[N]CF | O=S(=O)(CC1CC1)[N-]CF | 339.2 |
| [O]C(=O)c1cccc(C(=O)NCS)c1 | O=C([O-])c1cccc(C(=O)NCS)c1 | 383.4 |
| O=C(O)c1cccc(C(=O)[N]CS)c1 | O=C(O)c1cccc(C(=O)[N-]CS)c1 | 333.0 |
| O=C(O)c1cccc(C(=O)NC[S])c1 | O=C(O)c1cccc(C(=O)NC[S-])c1 | 261.6 |